# Computed acidities of CC(=O)c1ccc2ccc(N)cc2n1 (gas phase, 298.15 K, from a machine-learned potential, ±0.6 kcal/mol)

{"ion_formed": "CC(=O)c1ccc2ccc([NH-])cc2n1", "atom": "N", "deprotonation_enthalpy_kcal_per_mol": 351.0}
{"ion_formed": "[CH2-]C(=O)c1ccc2ccc(N)cc2n1", "atom": "C", "deprotonation_enthalpy_kcal_per_mol": 362.6}